Calculated conformers of OB(O)c1ccc(OC(F)(F)F)s1 (gas phase, atoms numbered as in the SMILES, hydrogens last, machine-learned potential, ±0.1 kcal/mol)

| conformer | shape | ΔE (kcal/mol) |
| --- | --- | --- |
| 1 | H14-O1-B2-O3 0°; O1-B2-O3-H15 -180°; O1-B2-C4-C5 -179°; C6-C7-O8-C9 85°; C7-O8-C9-F10 179° | 0.00 |
| 2 | H14-O1-B2-O3 -179°; O1-B2-O3-H15 0°; O1-B2-C4-C5 -180°; C6-C7-O8-C9 86°; C7-O8-C9-F10 178° | 0.20 |
| 3 | H14-O1-B2-O3 -180°; O1-B2-O3-H15 0°; O1-B2-C4-C5 0°; C6-C7-O8-C9 9°; C7-O8-C9-F10 177° | 0.57 |